Bond dissociation enthalpies (computed, isolated molecules, 298.15 K, ±0.5 kcal/mol)

O=C(O)CC(CO)CO

bond: radicals formed | bond dissociation enthalpy (kcal/mol)
C-O: O=[C]CC(CO)CO + hydroxyl radical ([OH]) | 110.5
C-C: O=[C]O + [CH2]C(CO)CO | 94.8
C-C: [CH2]C(=O)O + OC[CH]CO | 88.4
C-C: O=C(O)C[CH]CO + [CH2]O | 87.5
C-O: [CH2]C(CO)CC(=O)O + hydroxyl radical ([OH]) | 96.6
O-H: [O]C(=O)CC(CO)CO + hydrogen atom ([H]) | 110.7
C-H: O=C(O)[CH]C(CO)CO + hydrogen atom ([H]) | 95.7
C-H: O=C(O)C[C](CO)CO + hydrogen atom ([H]) | 97.5
C-H: O=C(O)CC([CH]O)CO + hydrogen atom ([H]) | 97.0
O-H: [O]CC(CO)CC(=O)O + hydrogen atom ([H]) | 107.3

CC(C)CSCC1CC1

C-C: methyl radical ([CH3]) + C[CH]CSCC1CC1 | 87.3
C-C: isopropyl radical (C[CH]C) + [CH2]SCC1CC1 | 81.0
C-S: [CH2]C(C)C + [S]CC1CC1 | 74.3
C-S: CC(C)C[S] + [CH2]C1CC1 | 70.9
C-C: [CH2]SCC(C)C + [CH]1CC1 | 91.1
C-H: [CH2]C(C)CSCC1CC1 + hydrogen atom ([H]) | 101.7
C-H: C[C](C)CSCC1CC1 + hydrogen atom ([H]) | 96.2
C-H: CC(C)[CH]SCC1CC1 + hydrogen atom ([H]) | 93.9
C-H: CC(C)CS[CH]C1CC1 + hydrogen atom ([H]) | 91.8
C-H: CC(C)CSC[C]1CC1 + hydrogen atom ([H]) | 106.8
C-H: CC(C)CSCC1[CH]C1 + hydrogen atom ([H]) | 108.7

CSc1cc2ccc(O)cc2o1

C-S: methyl radical ([CH3]) + Oc1ccc2cc([S])oc2c1 | 59.3
C-S: C[S] + Oc1ccc2c[c]oc2c1 | 94.1
C-O: CSc1cc2cc[c]cc2o1 + hydroxyl radical ([OH]) | 111.0
C-H: [CH2]Sc1cc2ccc(O)cc2o1 + hydrogen atom ([H]) | 95.7
C-H: CSc1[c]c2ccc(O)cc2o1 + hydrogen atom ([H]) | 120.4
C-H: CSc1cc2[c]cc(O)cc2o1 + hydrogen atom ([H]) | 113.6
C-H: CSc1cc2c[c]c(O)cc2o1 + hydrogen atom ([H]) | 113.8
O-H: CSc1cc2ccc([O])cc2o1 + hydrogen atom ([H]) | 82.8
C-H: CSc1cc2ccc(O)[c]c2o1 + hydrogen atom ([H]) | 115.9

CC(=O)Nc1cccc(C(=O)CC(=O)O)c1

C-C: methyl radical ([CH3]) + O=[C]Nc1cccc(C(=O)CC(=O)O)c1 | 88.8
C-N: acetyl radical (C[C]=O) + [NH]c1cccc(C(=O)CC(=O)O)c1 | 85.0
C-N: CC([NH])=O + O=C(O)CC(=O)c1c[c]ccc1 | 110.5
C-C: CC(=O)Nc1c[c]ccc1 + O=[C]CC(=O)O | 99.9
C-C: CC(=O)Nc1cccc([C]=O)c1 + [CH2]C(=O)O | 79.0
C-C: [CH2]C(=O)c1cccc(NC(C)=O)c1 + O=[C]O | 85.3
C-O: CC(=O)Nc1cccc(C(=O)C[C]=O)c1 + hydroxyl radical ([OH]) | 109.5
C-H: [CH2]C(=O)Nc1cccc(C(=O)CC(=O)O)c1 + hydrogen atom ([H]) | 98.0
N-H: CC(=O)[N]c1cccc(C(=O)CC(=O)O)c1 + hydrogen atom ([H]) | 97.7
C-H: CC(=O)Nc1[c]ccc(C(=O)CC(=O)O)c1 + hydrogen atom ([H]) | 113.4
C-H: CC(=O)Nc1c[c]cc(C(=O)CC(=O)O)c1 + hydrogen atom ([H]) | 113.2
C-H: CC(=O)Nc1cc[c]c(C(=O)CC(=O)O)c1 + hydrogen atom ([H]) | 112.9
C-H: CC(=O)Nc1cccc(C(=O)[CH]C(=O)O)c1 + hydrogen atom ([H]) | 91.2
O-H: CC(=O)Nc1cccc(C(=O)CC([O])=O)c1 + hydrogen atom ([H]) | 110.6
C-H: CC(=O)Nc1[c]c(C(=O)CC(=O)O)ccc1 + hydrogen atom ([H]) | 112.0

COC=CO

C-O: methyl radical ([CH3]) + [O]C=CO | 50.0
C-O: methoxy radical (C[O]) + [CH]=CO | 99.3
C-O: [CH]=COC + hydroxyl radical ([OH]) | 107.7
C-H: [CH2]OC=CO + hydrogen atom ([H]) | 97.0
C-H: CO[C]=CO + hydrogen atom ([H]) | 111.3
C-H: COC=[C]O + hydrogen atom ([H]) | 111.3
O-H: COC=C[O] + hydrogen atom ([H]) | 78.0

NCNC(=O)OCC(=O)O

C-N: amino radical ([NH2]) + [CH2]NC(=O)OCC(=O)O | 83.8
C-N: [CH2]N + [NH]C(=O)OCC(=O)O | 93.4
C-N: [NH]CN + O=[C]OCC(=O)O | 104.1
C-O: NCN[C]=O + [O]CC(=O)O | 100.7
C-O: NCNC([O])=O + [CH2]C(=O)O | 83.4
C-C: [CH2]OC(=O)NCN + O=[C]O | 89.7
C-O: NCNC(=O)OC[C]=O + hydroxyl radical ([OH]) | 109.2
N-H: [NH]CNC(=O)OCC(=O)O + hydrogen atom ([H]) | 103.1
C-H: N[CH]NC(=O)OCC(=O)O + hydrogen atom ([H]) | 94.6
N-H: NC[N]C(=O)OCC(=O)O + hydrogen atom ([H]) | 108.1
C-H: NCNC(=O)O[CH]C(=O)O + hydrogen atom ([H]) | 91.7
O-H: NCNC(=O)OCC([O])=O + hydrogen atom ([H]) | 111.2

C=CCC(C(=O)NCF)S(C)(=O)=O

C-C: vinyl radical ([CH]=C) + [CH2]C(C(=O)NCF)S(C)(=O)=O | 99.3
C-C: allyl radical ([CH2]C=C) + CS(=O)(=O)[CH]C(=O)NCF | 75.2
C-C: C=CC[CH]S(C)(=O)=O + O=[C]NCF | 89.0
C-N: C=CCC([C]=O)S(C)(=O)=O + [NH]CF | 100.8
C-N: C=CCC(C([NH])=O)S(C)(=O)=O + [CH2]F | 103.9
C-F: [CH2]NC(=O)C(CC=C)S(C)(=O)=O + fluorine atom ([F]) | 108.3
C-S: C=CC[CH]C(=O)NCF + C[S](=O)=O | 66.3
C-S: C=CCC(C(=O)NCF)[S](=O)=O + methyl radical ([CH3]) | 73.8
C-H: [CH]=CCC(C(=O)NCF)S(C)(=O)=O + hydrogen atom ([H]) | 112.0
C-H: C=[C]CC(C(=O)NCF)S(C)(=O)=O + hydrogen atom ([H]) | 108.3
C-H: C=C[CH]C(C(=O)NCF)S(C)(=O)=O + hydrogen atom ([H]) | 87.0
C-H: C=CC[C](C(=O)NCF)S(C)(=O)=O + hydrogen atom ([H]) | 95.7
N-H: C=CCC(C(=O)[N]CF)S(C)(=O)=O + hydrogen atom ([H]) | 110.8
C-H: C=CCC(C(=O)N[CH]F)S(C)(=O)=O + hydrogen atom ([H]) | 99.4
C-H: [CH2]S(=O)(=O)C(CC=C)C(=O)NCF + hydrogen atom ([H]) | 105.1

C=Cc1cocc1-c1ccccc1

C-C: vinyl radical ([CH]=C) + [c]1cocc1-c1ccccc1 | 122.2
C-C: C=Cc1[c]coc1 + phenyl radical ([c]1ccccc1) | 123.6
C-H: [CH]=Cc1cocc1-c1ccccc1 + hydrogen atom ([H]) | 111.7
C-H: C=[C]c1cocc1-c1ccccc1 + hydrogen atom ([H]) | 103.8
C-H: C=Cc1[c]occ1-c1ccccc1 + hydrogen atom ([H]) | 119.7
C-H: C=Cc1co[c]c1-c1ccccc1 + hydrogen atom ([H]) | 119.9
C-H: C=Cc1cocc1-c1[c]cccc1 + hydrogen atom ([H]) | 112.9
C-H: C=Cc1cocc1-c1c[c]ccc1 + hydrogen atom ([H]) | 112.6
C-H: C=Cc1cocc1-c1cc[c]cc1 + hydrogen atom ([H]) | 112.9